# Reaction energies, computed (isolated molecules, 298.15 K, ±0.03 eV)

reaction                                             type                                           reaction enthalpy (eV)
COS(=O)(=O)OCS + ClCl -> O=S(=O)(OCS)OCCl + Cl       chlorination of a saturated carbon             -1.202
COS(=O)(=O)OCS + O -> COS(=O)(=O)O + OCS             hydrolysis of the sulfonate or sulfate         0.075
COS(=O)(=O)OCS + O -> CO + O=S(=O)(O)OCS             hydrolysis of the sulfonate or sulfate         0.159
COS(=O)(=O)OCS + ClCl -> COS(=O)(=O)OC(S)Cl + Cl     chlorination of a saturated carbon             -1.137
COC(=O)C=CCN(C)C + Cl -> COC(=O)CC(Cl)CN(C)C         addition of hydrogen chloride to the C=C bond  -0.652
COC(=O)C=CCN(C)C + O -> COC(=O)C(O)CCN(C)C           addition of water to the C=C bond              -0.490
COC(=O)C=CCN(C)C + ClCl -> CN(C)CC=CC(=O)OCCl + Cl   chlorination of a saturated carbon             -1.225
COC(=O)C=CCN(C)C + ClCl -> COC(=O)C=CCN(C)CCl + Cl   chlorination of a saturated carbon             -1.465
COC(=O)C=CCN(C)C + C -> CC=CC(=O)OC + CN(C)C         exchange of groups with methane                0.129
COC(=O)C=CCN(C)C + C=CC=C -> COC(=O)C1CC=CCC1CN(C)C  Diels-Alder reaction with 1,3-butadiene        -1.714
COC(=O)C=CCN(C)C + Cl -> COC(=O)C(Cl)CCN(C)C         addition of hydrogen chloride to the C=C bond  -0.477
COC(=O)C=CCN(C)C + O -> COC(=O)CC(O)CN(C)C           addition of water to the C=C bond              -0.508